Computed isomers (isolated molecules, 298.15 K)

C13H19F3O7 (±0.3 kcal/mol)

isomer,enthalpy above the lowest of these (kcal/mol)
O=CC[C@@](CO)(COC(F)(F)F)[C@@]12CCO[C@@H](O)[C@H]1COCO2,10.2
O=CC[C@@](CO)(COC(F)(F)F)[C@@]12CCO[C@H](O)[C@H]1COCO2,4.7
O=CC[C@@](CO)(COC(F)(F)F)[C@@]12CCO[C@@H](O)[C@@H]1COCO2,0.6
O=CC[C@@](CO)(COC(F)(F)F)[C@@]12CCO[C@H](O)[C@@H]1COCO2,0.0

C12H16N4 (±0.3 kcal/mol)

isomer,enthalpy above the lowest of these (kcal/mol)
C=C[C@@H]1[C@H](CN)CC[C@@H]2c3nncnc3[C@@H]12,14.8
C=C[C@@H]1[C@@H](CN)CC[C@@H]2c3nncnc3[C@@H]12,10.8
C=C[C@@H]1[C@@H](CN)CC[C@H]2c3nncnc3[C@@H]12,0.5
C=C[C@@H]1[C@@H](CN)CC[C@@H]2c3nncnc3[C@H]12,0.0

C14H22N4S (±0.3 kcal/mol)

isomer,enthalpy above the lowest of these (kcal/mol)
CCN1CC[C@@H](/C=C(/c2cnncn2)C(C)C)SC1,0.9
CCN1CC[C@@H](/C=C(\c2cnncn2)C(C)C)SC1,0.0

C10H13ClNOP (±0.6 kcal/mol)

isomer,enthalpy above the lowest of these (kcal/mol)
CP(C)[C@@H](Cc1ccc(Cl)cc1)N=O,18.7
CP(C)C/C(=N\O)c1ccc(Cl)cc1,0.0